Calculated proton affinities (isolated molecules, 298.15 K, from a machine-learned potential, ±0.019 eV)

C#CCCSCC#CC:

| ion formed | atom | proton affinity (eV) |
| --- | --- | --- |
| C#CCC[SH+]CC#CC | S | 8.885 |

C#CCSCBr:

| ion formed | atom | proton affinity (eV) |
| --- | --- | --- |
| C#CC[SH+]CBr | S | 8.215 |

C#CCSCC:

| ion formed | atom | proton affinity (eV) |
| --- | --- | --- |
| C#CC[SH+]CC | S | 8.670 |

C#CCSCC#N:

| ion formed | atom | proton affinity (eV) |
| --- | --- | --- |
| C#CCSCC#[NH+] | N | 8.210 |
| C#CC[SH+]CC#N | S | 7.939 |